Geometry (calculated, gas phase, Å, at the energy minimum):

35
C12H14FN4O2PS
H 4.5346 -0.8962 -1.8682
N 0.2771 0.1858 -0.4782
C -4.3736 -0.4432 0.3578
C 3.3741 -2.5183 -1.1042
P -2.5757 -0.4904 0.0152
C 2.0341 0.2966 2.2790
C -2.2471 1.2942 0.2322
H 2.4913 -0.4149 1.5992
O 0.9847 2.6590 2.3564
H 2.7240 0.7703 -1.4649
F 4.3551 -3.4086 -1.3125
H -4.5394 -0.2582 1.4169
N -0.9866 1.8545 0.4291
N -2.5067 3.4325 0.6214
S 1.5724 1.7604 1.4126
H -0.4599 3.9101 0.8519
O 2.6509 2.1867 0.5759
C 1.1586 -2.0364 -0.3669
C -2.6194 -0.5864 -1.8184
H -3.2679 0.1818 -2.2377
H 0.2014 -2.3430 0.0317
C 3.5891 -1.1948 -1.4413
H -1.6134 -0.4782 -2.2158
C 1.3679 -0.6887 -0.6635
C 2.1752 -2.9590 -0.5705
C 2.5756 -0.2694 -1.2185
C 0.2271 1.1743 0.3033
H 2.7501 0.6409 3.0237
H 1.1510 -0.1112 2.7645
H -4.8791 0.3291 -0.2174
N -3.1504 2.2270 0.3668
H 2.0433 -4.0046 -0.3364
C -1.2337 3.1895 0.6637
H -3.0018 -1.5688 -2.0955
H -4.7826 -1.4223 0.1084

Structure: CP(C)c1nncn1/C(=N/c1ccc(F)cc1)S(C)(=O)=O